Conformers (computed, gas phase, atoms numbered as in the SMILES, hydrogens last, ±0.1 kcal/mol)

CC(C)[C@H](CO)C[C@H]1CO1

conformer	shape	ΔE (kcal/mol)
1	C1-C2-C4-C5 178°; C2-C4-C5-O6 -66°; C4-C5-O6-H21 -82°; C2-C4-C7-C8 172°; C4-C7-C8-C9 -149°; hydrogen bond O6-H···O10 2.07 Å	0.00
2	C1-C2-C4-C5 64°; C2-C4-C5-O6 -81°; C4-C5-O6-H21 -80°; C2-C4-C7-C8 -177°; C4-C7-C8-C9 -149°; hydrogen bond O6-H···O10 2.02 Å	0.27
3	C1-C2-C4-C5 67°; C2-C4-C5-O6 156°; C4-C5-O6-H21 79°; C2-C4-C7-C8 -169°; C4-C7-C8-C9 -151°; hydrogen bond O6-H···O10 1.95 Å	0.92
4	C1-C2-C4-C5 55°; C2-C4-C5-O6 156°; C4-C5-O6-H21 80°; C2-C4-C7-C8 -170°; C4-C7-C8-C9 -150°; hydrogen bond O6-H···O10 1.96 Å	1.12
5	C1-C2-C4-C5 -179°; C2-C4-C5-O6 -173°; C4-C5-O6-H21 -172°; C2-C4-C7-C8 63°; C4-C7-C8-C9 -149°	2.70

CC(C)[C@H](CO)C[C@@H]1CO1

conformer	shape	ΔE (kcal/mol)
1	C1-C2-C4-C5 -58°; C2-C4-C5-O6 -172°; C4-C5-O6-H21 79°; C2-C4-C7-C8 67°; C4-C7-C8-C9 147°; hydrogen bond O6-H···O10 2.04 Å	0.00
2	C1-C2-C4-C5 69°; C2-C4-C5-O6 173°; C4-C5-O6-H21 79°; C2-C4-C7-C8 88°; C4-C7-C8-C9 147°; hydrogen bond O6-H···O10 1.97 Å	1.76
3	C1-C2-C4-C5 -65°; C2-C4-C5-O6 170°; C4-C5-O6-H21 -179°; C2-C4-C7-C8 -58°; C4-C7-C8-C9 155°	2.25
4	C1-C2-C4-C5 -174°; C2-C4-C5-O6 -66°; C4-C5-O6-H21 65°; C2-C4-C7-C8 176°; C4-C7-C8-C9 134°	2.58
5	C1-C2-C4-C5 72°; C2-C4-C5-O6 176°; C4-C5-O6-H21 178°; C2-C4-C7-C8 -145°; C4-C7-C8-C9 145°	2.99

FC(F)(F)O/C=N\CC1CCC1

conformer	shape	ΔE (kcal/mol)
1	F1-C2-O5-C6 180°; C2-O5-C6-N7 -178°; C6-N7-C8-C9 -103°; N7-C8-C9-C10 178°	0.00
2	F1-C2-O5-C6 -60°; C2-O5-C6-N7 -180°; C6-N7-C8-C9 -180°; N7-C8-C9-C10 53°	0.12
3	F1-C2-O5-C6 -60°; C2-O5-C6-N7 -180°; C6-N7-C8-C9 133°; N7-C8-C9-C10 -72°	0.31
4	F1-C2-O5-C6 60°; C2-O5-C6-N7 -179°; C6-N7-C8-C9 -90°; N7-C8-C9-C10 -169°	0.47
5	F1-C2-O5-C6 -61°; C2-O5-C6-N7 -179°; C6-N7-C8-C9 -178°; N7-C8-C9-C10 69°	0.49

Nc1ccc(C2=CCC[C@H]2Cl)cc1

conformer	shape	ΔE (kcal/mol)
1	H14-N1-C2-C3 156°; C4-C5-C6-C7 -167°	0.00
2	H14-N1-C2-C3 26°; C4-C5-C6-C7 151°	1.40